Calculated positions (pm) and forces (nN, ±0.014), distorted molecules. Atoms in the order of the SMILES, hydrogens last

# OC[C@@H](CC1CCC1)[C@@H]1CO1

Energy above the relaxed shape: 40 zJ

27
positions, forces
O -170.6 -205.9 174.3 -0.159 -0.032 0.281
C -73.4 -106.4 149.0 -0.682 -0.125 -1.261
C -21.8 -116.3 2.7 7.471 0.758 6.142
C 69.4 6.5 -28.2 -1.117 -0.443 -0.664
C -8.9 133.5 -54.9 0.153 0.142 -0.064
C 70.2 258.8 -98.8 -0.054 0.028 0.021
C -30.3 344.7 -19.1 0.018 -0.033 -0.021
C -66.4 218.2 61.4 -0.024 0.005 0.016
C 70.0 -239.2 -3.6 -1.431 0.468 -0.745
C 57.8 -332.0 -115.6 0.203 -0.224 0.026
O 3.7 -365.8 12.7 0.074 -0.158 -0.004
H -137.5 -288.7 138.5 0.030 -0.018 0.000
H 8.6 -112.1 221.8 0.149 -0.038 -0.431
H -123.3 -10.8 163.2 -0.044 0.019 0.120
H -98.8 -124.3 -61.7 -4.160 -0.440 -3.517
H 142.5 25.4 51.3 -0.256 -0.339 0.131
H 127.5 -17.0 -118.0 0.047 0.068 -0.021
H -88.1 113.5 -127.6 -0.007 0.012 -0.012
H 168.5 259.8 -51.6 0.012 -0.001 0.004
H 81.6 277.5 -205.3 0.009 0.007 -0.023
H -113.3 376.2 -82.0 -0.023 0.012 -0.011
H 7.8 430.8 35.3 0.015 0.024 0.020
H -3.5 208.9 150.0 0.010 -0.007 0.015
H -170.4 203.4 89.9 0.011 0.003 -0.011
H 165.4 -234.7 48.2 -0.188 0.321 0.050
H -16.1 -312.0 -192.0 -0.004 -0.003 -0.031
H 142.7 -392.3 -145.4 -0.052 -0.009 -0.011

Bond to hydrogen, length, relaxed length, force on H away from its neighbour:
O1–H12 96.1 96.1 0.026
C2–H13 109.8 109.8 -0.173
C2–H14 108.8 108.8 0.053
C3–H15 100.7 109.4 5.465
C4–H16 109.6 109.6 -0.134
C4–H17 109.5 109.5 0.028
C5–H18 109.4 109.4 0.011
C6–H19 109.0 109.0 0.013
C6–H20 108.7 108.7 0.025
C7–H21 108.8 108.8 0.027
C7–H22 108.7 108.7 0.034
C8–H23 109.1 109.1 0.019
C8–H24 108.8 108.8 -0.014
C9–H25 108.6 108.6 -0.128
C10–H26 108.2 108.2 0.024
C10–H27 108.3 108.3 -0.033

# C=CCO/C=C\OC(F)(F)F

Energy above the relaxed shape: 1421 zJ

18
positions, forces
C -27.0 327.0 -97.9 8.570 -2.917 10.585
C -28.2 235.0 19.5 33.928 30.359 -19.554
C -92.0 161.7 81.6 -27.759 -25.464 16.600
O -50.3 17.1 84.9 -0.884 1.309 -1.433
C -44.0 -41.4 -45.1 -3.331 9.208 17.590
C 10.6 -146.7 -45.6 10.197 -24.839 -4.444
O 31.2 -250.7 58.7 -3.622 12.619 0.680
C 121.7 -338.2 48.5 -0.720 -2.513 -6.691
F 131.3 -392.4 160.6 2.080 -3.653 4.158
F 247.1 -304.8 1.1 -3.524 -0.938 0.399
F 51.2 -429.0 -42.1 4.561 -0.434 0.750
H 54.3 403.1 -135.2 -2.780 -3.365 1.905
H -108.4 306.4 -142.3 -9.628 -0.362 -6.676
H 81.5 236.4 76.1 -2.672 0.909 -2.389
H -185.3 159.2 17.3 -1.476 -0.940 1.994
H -121.1 174.7 192.5 0.946 0.501 -2.748
H -59.9 12.9 -117.3 -2.717 8.581 -11.953
H 40.3 -203.2 -138.9 -1.169 1.935 1.228

Bond to hydrogen, length, relaxed length, force on H away from its neighbour:
C1–H12 117.4 108.0 -4.710
C1–H13 95.0 108.3 11.450
C2–H14 123.4 108.4 -3.459
C3–H15 113.3 109.3 0.105
C3–H16 115.4 108.8 -2.823
C5–H17 91.7 108.2 14.959
C6–H18 113.0 107.7 -2.288

# FC(F)(F)O[C@@H](CCl)c1ccccc1

Energy above the relaxed shape: 1256 zJ

22
positions, forces
F -87.4 188.1 -173.6 -21.504 6.556 11.471
C 6.4 169.4 -229.4 27.152 -10.487 -11.224
F -23.4 82.9 -344.4 0.926 4.785 2.091
F 91.7 277.5 -253.7 -4.337 -2.785 -0.815
O 100.6 82.0 -153.2 0.299 7.414 -3.221
C 44.2 -30.4 -111.1 0.716 -5.703 4.300
C 163.1 -135.8 -99.9 -16.501 -2.528 -18.972
Cl 234.6 -169.2 -269.1 -0.728 0.319 2.291
C -9.4 -20.0 39.5 -1.589 -4.591 -13.236
C -128.6 -85.5 67.6 -2.459 -5.520 -5.564
C -182.8 -73.3 185.4 2.732 2.064 5.343
C -102.8 7.3 289.1 -23.405 -13.610 3.743
C -13.1 75.6 253.2 20.984 14.173 -6.754
C 46.4 67.8 108.3 -1.357 4.152 14.601
H -33.0 -54.2 -180.7 -1.054 -1.874 -0.182
H 223.0 -99.5 -50.0 17.726 10.614 13.516
H 135.1 -221.5 -61.9 -2.681 -7.036 2.489
H -177.4 -161.9 -12.6 2.038 3.396 2.816
H -269.8 -123.0 216.1 -1.633 -0.747 0.527
H -176.2 9.4 373.1 2.959 0.640 0.529
H 48.1 143.2 323.8 -1.906 -1.486 -1.785
H 130.7 123.7 103.2 3.624 2.253 -1.969

Bond to hydrogen, length, relaxed length, force on H away from its neighbour:
C6–H15 106.6 109.0 1.300
C7–H16 86.0 108.8 24.669
C7–H17 97.8 108.6 7.897
C10–H18 121.0 108.3 -4.831
C11–H19 104.8 108.1 1.864
C12–H20 111.6 108.0 -1.536
C13–H21 115.3 108.1 -2.975
C14–H22 101.3 108.1 4.359